## Geometry of CC(C)[C@H](C#N)C[C@H]1CO1, C8H13NO, computed (gas phase, Å, at the energy minimum)

Rotational constants (GHz): 1.710, 1.044, 0.753

23
C8H13NO
C -0.110 -1.270 2.306
C 0.006 -0.271 1.160
C -0.636 1.056 1.544
C -0.645 -0.841 -0.116
C -0.030 -2.128 -0.471
N 0.483 -3.119 -0.776
C -0.578 0.085 -1.342
C 0.826 0.449 -1.726
C 1.120 1.690 -2.436
O 1.401 1.568 -1.039
H -1.159 -1.452 2.550
H 0.377 -0.878 3.198
H 0.352 -2.225 2.060
H 1.063 -0.098 0.947
H -1.716 0.941 1.661
H -0.439 1.831 0.808
H -0.236 1.396 2.498
H -1.697 -1.044 0.105
H -1.055 -0.419 -2.185
H -1.140 0.996 -1.140
H 1.514 -0.380 -1.856
H 1.992 1.749 -3.072
H 0.306 2.363 -2.679